## Bond dissociation enthalpies, computed (isolated molecules, 298.15 K, some bonds left out, ±0.02 eV)

### OOCB(O)O

{"bond": "B-O", "radicals_formed": "O[B]COO + hydroxyl radical, [OH]", "bond_dissociation_enthalpy_ev": 6.445}
{"bond": "O-H", "radicals_formed": "[O]B(O)COO + hydrogen atom, [H]", "bond_dissociation_enthalpy_ev": 4.901}
{"bond": "C-H", "radicals_formed": "OO[CH]B(O)O + hydrogen atom, [H]", "bond_dissociation_enthalpy_ev": 3.820}
{"bond": "O-H", "radicals_formed": "[O]OCB(O)O + hydrogen atom, [H]", "bond_dissociation_enthalpy_ev": 3.600}
{"bond": "C-O", "radicals_formed": "[O]O + [CH2]B(O)O", "bond_dissociation_enthalpy_ev": 2.682}
{"bond": "O-O", "radicals_formed": "hydroxyl radical, [OH] + [O]CB(O)O", "bond_dissociation_enthalpy_ev": 1.667}

### CC(=O)CCOCCF

{"bond": "C-F", "radicals_formed": "[CH2]COCCC(C)=O + fluorine atom, [F]", "bond_dissociation_enthalpy_ev": 4.878}
{"bond": "C-H", "radicals_formed": "CC(=O)CCOC[CH]F + hydrogen atom, [H]", "bond_dissociation_enthalpy_ev": 4.341}
{"bond": "C-H", "radicals_formed": "[CH2]C(=O)CCOCCF + hydrogen atom, [H]", "bond_dissociation_enthalpy_ev": 4.170}
{"bond": "C-H", "radicals_formed": "CC(=O)C[CH]OCCF + hydrogen atom, [H]", "bond_dissociation_enthalpy_ev": 4.147}
{"bond": "C-H", "radicals_formed": "CC(=O)CCO[CH]CF + hydrogen atom, [H]", "bond_dissociation_enthalpy_ev": 4.101}
{"bond": "C-H", "radicals_formed": "CC(=O)[CH]COCCF + hydrogen atom, [H]", "bond_dissociation_enthalpy_ev": 4.040}
{"bond": "C-C", "radicals_formed": "[CH2]OCCC(C)=O + [CH2]F", "bond_dissociation_enthalpy_ev": 3.824}
{"bond": "C-O", "radicals_formed": "[CH2]CC(C)=O + [O]CCF", "bond_dissociation_enthalpy_ev": 3.748}
{"bond": "C-O", "radicals_formed": "CC(=O)CC[O] + [CH2]CF", "bond_dissociation_enthalpy_ev": 3.733}
{"bond": "C-C", "radicals_formed": "methyl radical, [CH3] + O=[C]CCOCCF", "bond_dissociation_enthalpy_ev": 3.688}
{"bond": "C-C", "radicals_formed": "acetyl radical, C[C]=O + [CH2]COCCF", "bond_dissociation_enthalpy_ev": 3.662}
{"bond": "C-C", "radicals_formed": "[CH2]C(C)=O + [CH2]OCCF", "bond_dissociation_enthalpy_ev": 3.538}

### CC(=NO)C1CCSC1

{"bond": "C-H", "radicals_formed": "CC(=NO)C1[CH]CSC1 + hydrogen atom, [H]", "bond_dissociation_enthalpy_ev": 4.270}
{"bond": "C-C", "radicals_formed": "methyl radical, [CH3] + ON=[C]C1CCSC1", "bond_dissociation_enthalpy_ev": 4.220}
{"bond": "C-C", "radicals_formed": "C[C]=NO + [CH]1CCSC1", "bond_dissociation_enthalpy_ev": 4.083}
{"bond": "C-H", "radicals_formed": "CC(=NO)C1C[CH]SC1 + hydrogen atom, [H]", "bond_dissociation_enthalpy_ev": 3.964}
{"bond": "C-H", "radicals_formed": "CC(=NO)C1[CH]SCC1 + hydrogen atom, [H]", "bond_dissociation_enthalpy_ev": 3.927}
{"bond": "C-H", "radicals_formed": "[CH2]C(=NO)C1CCSC1 + hydrogen atom, [H]", "bond_dissociation_enthalpy_ev": 3.902}
{"bond": "O-H", "radicals_formed": "CC(=N[O])C1CCSC1 + hydrogen atom, [H]", "bond_dissociation_enthalpy_ev": 3.714}
{"bond": "C-H", "radicals_formed": "CC(=NO)[C]1CCSC1 + hydrogen atom, [H]", "bond_dissociation_enthalpy_ev": 3.680}
{"bond": "N-O", "radicals_formed": "CC(=[N])C1CCSC1 + hydroxyl radical, [OH]", "bond_dissociation_enthalpy_ev": 2.700}

### FC(F)(F)CNCS

{"bond": "C-F", "radicals_formed": "fluorine atom, [F] + F[C](F)CNCS", "bond_dissociation_enthalpy_ev": 5.539}
{"bond": "N-H", "radicals_formed": "FC(F)(F)C[N]CS + hydrogen atom, [H]", "bond_dissociation_enthalpy_ev": 4.188}
{"bond": "C-H", "radicals_formed": "FC(F)(F)[CH]NCS + hydrogen atom, [H]", "bond_dissociation_enthalpy_ev": 3.989}
{"bond": "C-C", "radicals_formed": "F[C](F)F + [CH2]NCS", "bond_dissociation_enthalpy_ev": 3.986}
{"bond": "C-H", "radicals_formed": "FC(F)(F)CN[CH]S + hydrogen atom, [H]", "bond_dissociation_enthalpy_ev": 3.924}
{"bond": "S-H", "radicals_formed": "FC(F)(F)CNC[S] + hydrogen atom, [H]", "bond_dissociation_enthalpy_ev": 3.784}
{"bond": "C-N", "radicals_formed": "[CH2]C(F)(F)F + [NH]CS", "bond_dissociation_enthalpy_ev": 3.683}
{"bond": "C-N", "radicals_formed": "[NH]CC(F)(F)F + [CH2]S", "bond_dissociation_enthalpy_ev": 3.432}
{"bond": "C-S", "radicals_formed": "[CH2]NCC(F)(F)F + sulfanyl radical, [SH]", "bond_dissociation_enthalpy_ev": 2.990}

### N#CCC1NC1O

{"bond": "C-C", "radicals_formed": "[C]#N + [CH2]C1NC1O", "bond_dissociation_enthalpy_ev": 5.123}
{"bond": "C-O", "radicals_formed": "N#CCC1[CH]N1 + hydroxyl radical, [OH]", "bond_dissociation_enthalpy_ev": 4.501}
{"bond": "C-H", "radicals_formed": "N#CC[C]1NC1O + hydrogen atom, [H]", "bond_dissociation_enthalpy_ev": 4.466}
{"bond": "C-H", "radicals_formed": "N#CCC1N[C]1O + hydrogen atom, [H]", "bond_dissociation_enthalpy_ev": 4.441}
{"bond": "N-H", "radicals_formed": "N#CCC1[N]C1O + hydrogen atom, [H]", "bond_dissociation_enthalpy_ev": 4.279}
{"bond": "O-H", "radicals_formed": "N#CCC1NC1[O] + hydrogen atom, [H]", "bond_dissociation_enthalpy_ev": 4.125}
{"bond": "C-H", "radicals_formed": "N#C[CH]C1NC1O + hydrogen atom, [H]", "bond_dissociation_enthalpy_ev": 3.879}
{"bond": "C-C", "radicals_formed": "[CH2]C#N + OC1[CH]N1", "bond_dissociation_enthalpy_ev": 3.816}

### CP(C)C(O)(O)CCO

{"bond": "O-H", "radicals_formed": "CP(C)C(O)(O)CC[O] + hydrogen atom, [H]", "bond_dissociation_enthalpy_ev": 4.576}
{"bond": "C-H", "radicals_formed": "CP(C)C(O)(O)[CH]CO + hydrogen atom, [H]", "bond_dissociation_enthalpy_ev": 4.313}
{"bond": "C-H", "radicals_formed": "[CH2]P(C)C(O)(O)CCO + hydrogen atom, [H]", "bond_dissociation_enthalpy_ev": 4.201}
{"bond": "C-O", "radicals_formed": "[CH2]CC(O)(O)P(C)C + hydroxyl radical, [OH]", "bond_dissociation_enthalpy_ev": 4.169}
{"bond": "C-H", "radicals_formed": "CP(C)C(O)(O)C[CH]O + hydrogen atom, [H]", "bond_dissociation_enthalpy_ev": 4.129}
{"bond": "C-O", "radicals_formed": "CP(C)[C](O)CCO + hydroxyl radical, [OH]", "bond_dissociation_enthalpy_ev": 4.048}
{"bond": "C-C", "radicals_formed": "[CH2]C(O)(O)P(C)C + [CH2]O", "bond_dissociation_enthalpy_ev": 3.808}
{"bond": "C-C", "radicals_formed": "CP(C)[C](O)O + [CH2]CO", "bond_dissociation_enthalpy_ev": 3.743}
{"bond": "C-P", "radicals_formed": "methyl radical, [CH3] + C[P]C(O)(O)CCO", "bond_dissociation_enthalpy_ev": 3.259}
{"bond": "C-P", "radicals_formed": "C[P]C + OCC[C](O)O", "bond_dissociation_enthalpy_ev": 2.843}